Distorted molecules, computed positions (Å), displacements from the relaxed shape (Å), forces (eV/Å, ±0.009) and work on the way back, half of force times distance (eV). Atoms in the order of the SMILES, hydrogens last

**C[S@](=O)/C=C\[C@H](O)F**

C1: at (-0.755, 2.437, -0.688); moved by (-0.087, 0.018, -0.040); force (4.231, 5.686, 8.278); work (0.298)
S2: at (0.410, 1.330, 0.171); moved by (0.020, 0.011, -0.120); force (-4.567, 0.774, 2.636); work (0.200)
O3: at (1.385, 0.845, -0.764); moved by (-0.079, -0.058, -0.105); force (2.694, -1.727, -1.950); work (-0.046)
C4: at (-0.937, 0.183, 0.153); moved by (-0.131, 0.176, -0.263); force (5.452, -7.991, 2.344); work (1.369)
C5: at (-0.484, -1.359, 0.536); moved by (0.078, -0.055, 0.073); force (-6.239, 4.265, -0.766); work (0.389)
C6: at (0.964, -2.183, 0.579); moved by (0.226, -0.113, 0.117); force (-30.981, -13.127, -8.872); work (3.278)
O7: at (1.793, -1.601, 0.720); moved by (-0.096, -0.224, 0.082); force (30.866, 22.555, 2.626); work (3.900)
F8: at (0.683, -2.798, -0.731); moved by (-0.072, -0.024, 0.013); force (1.098, -0.480, -0.815); work (0.039)
H9: at (-0.022, 3.221, -0.851); moved by (0.047, -0.077, 0.019); force (-0.760, 0.892, -0.573); work (0.058)
H10: at (-1.543, 2.716, 0.017); moved by (-0.014, 0.018, 0.061); force (0.171, -0.124, -0.491); work (0.017)
H11: at (-0.923, 1.942, -1.435); moved by (0.045, 0.022, 0.132); force (-2.628, -4.839, -8.280); work (0.659)
H12: at (-1.939, 0.287, 0.343); moved by (-0.111, -0.074, -0.138); force (-2.152, 0.998, 0.258); work (-0.065)
H13: at (-1.689, -1.975, 0.727); moved by (-0.260, -0.023, 0.205); force (4.061, 1.464, -0.684); work (0.615)
H14: at (0.621, -2.869, 1.134); moved by (-0.074, -0.044, -0.112); force (-1.077, -5.947, 4.878); work (0.102)
H15: at (1.861, -0.648, 0.102); moved by (-0.064, -0.024, 0.084); force (-0.170, -2.399, 1.411); work (-0.093)

Sum of the work: 10.719 eV. Energy above the relaxed shape: 9.731 eV

**N#C[C@](O)(CO)CCCO**

N1: at (-0.889, -2.751, 0.174); moved by (0.000, 0.000, 0.000); force (-0.189, -0.473, 0.585); work (0.000)
C2: at (-0.901, -1.604, 0.021); moved by (0.000, 0.000, 0.000); force (0.553, -1.712, -0.890); work (0.000)
C3: at (-0.800, -0.356, -0.591); moved by (0.140, -0.212, -0.335); force (-4.109, 4.654, 7.223); work (1.991)
O4: at (-1.410, 0.566, 0.861); moved by (0.000, 0.000, 0.000); force (-0.031, -0.861, -1.187); work (0.000)
C5: at (-1.999, 0.080, -1.343); moved by (0.000, 0.000, 0.000); force (0.431, -0.590, -1.249); work (0.000)
O6: at (-1.752, -0.664, -2.513); moved by (0.000, 0.000, 0.000); force (-0.766, -0.486, -2.026); work (0.000)
C7: at (0.433, 0.320, -0.753); moved by (0.000, 0.000, 0.000); force (2.553, -0.132, -2.007); work (0.000)
C8: at (1.652, -0.058, 0.089); moved by (0.000, 0.000, 0.000); force (-0.040, -0.198, 0.000); work (0.000)
C9: at (1.843, 0.714, 1.377); moved by (0.000, 0.000, 0.000); force (-0.236, -0.026, 0.154); work (0.000)
O10: at (0.850, 0.303, 2.323); moved by (0.000, 0.000, 0.000); force (0.269, -0.007, 0.026); work (0.000)
H11: at (-0.732, 0.508, 1.554); moved by (0.000, 0.000, 0.000); force (0.139, -0.273, -0.273); work (0.000)
H12: at (-2.977, -0.140, -0.911); moved by (0.000, 0.000, 0.000); force (0.424, -0.104, 0.368); work (0.000)
H13: at (-1.969, 1.132, -1.619); moved by (0.000, 0.000, 0.000); force (0.217, -0.075, 0.218); work (0.000)
H14: at (-1.932, -1.590, -2.327); moved by (0.000, 0.000, 0.000); force (-0.080, 0.035, -0.092); work (0.000)
H15: at (0.365, 1.405, -0.858); moved by (0.000, 0.000, 0.000); force (-0.527, -0.251, 0.084); work (0.000)
H16: at (0.558, -0.098, -1.753); moved by (0.000, 0.000, 0.000); force (1.378, 0.444, -0.875); work (0.000)
H17: at (1.641, -1.126, 0.316); moved by (0.000, 0.000, 0.000); force (0.013, 0.018, 0.015); work (0.000)
H18: at (2.540, 0.124, -0.518); moved by (0.000, 0.000, 0.000); force (-0.032, 0.007, -0.006); work (0.000)
H19: at (1.762, 1.788, 1.193); moved by (0.000, 0.000, 0.000); force (0.006, 0.025, -0.015); work (0.000)
H20: at (2.834, 0.503, 1.782); moved by (0.000, 0.000, 0.000); force (0.019, -0.006, -0.051); work (0.000)
H21: at (1.023, 0.731, 3.163); moved by (0.000, 0.000, 0.000); force (0.009, 0.010, -0.001); work (0.000)

Sum of the work: 1.991 eV. Energy above the relaxed shape: 2.582 eV

**C#C/C=C/[C@H](O)C(F)F**

C1: at (-3.841, 0.127, -0.337); moved by (-0.008, 0.028, 0.000); force (3.964, -1.118, -0.040); work (0.032)
C2: at (-2.656, -0.196, -0.346); moved by (0.002, -0.017, 0.002); force (-2.022, 1.013, -0.028); work (0.011)
C3: at (-1.269, -0.509, -0.361); moved by (0.011, 0.031, -0.001); force (-3.000, -3.998, -0.187); work (0.078)
C4: at (-0.313, 0.322, -0.304); moved by (-0.018, -0.043, 0.009); force (3.703, 4.185, 0.114); work (0.123)
C5: at (1.166, -0.006, -0.315); moved by (0.014, -0.002, 0.005); force (-0.873, -0.903, -0.877); work (0.007)
O6: at (1.300, -1.437, -0.401); moved by (0.008, -0.034, -0.009); force (-2.260, 1.612, 0.130); work (0.037)
C7: at (1.845, 0.502, 0.926); moved by (0.012, 0.003, -0.014); force (-0.931, -0.717, 0.882); work (0.013)
F8: at (3.149, 0.162, 0.890); moved by (-0.002, 0.003, 0.002); force (0.442, -0.010, -0.003); work (0.000)
F9: at (1.750, 1.837, 0.967); moved by (-0.019, -0.014, -0.027); force (0.169, 0.633, 0.001); work (0.006)
H10: at (-4.831, 0.344, -0.281); moved by (0.033, -0.007, 0.046); force (-2.061, 0.477, 0.057); work (0.034)
H11: at (-1.050, -1.580, -0.420); moved by (-0.014, 0.012, -0.003); force (0.028, 0.307, 0.039); work (-0.002)
H12: at (-0.515, 1.406, -0.282); moved by (0.005, -0.016, -0.021); force (0.056, -0.583, 0.088); work (-0.004)
H13: at (1.639, 0.509, -1.182); moved by (-0.011, 0.016, -0.020); force (-0.189, -0.364, 0.394); work (0.006)
H14: at (2.203, -1.596, -0.410); moved by (-0.027, 0.006, 0.025); force (2.585, -0.708, -0.059); work (0.038)
H15: at (1.387, 0.088, 1.849); moved by (-0.021, 0.007, -0.002); force (0.392, 0.177, -0.511); work (0.003)

Sum of the work: 0.383 eV. Energy above the relaxed shape: 0.370 eV

**C#Cc1ccc(B(O)O)cc1**

C1: at (2.376, 2.725, -2.658); moved by (0.015, 0.053, -0.002); force (0.191, 0.444, -0.358); work (-0.014)
C2: at (1.705, 2.016, -1.965); moved by (-0.014, 0.070, -0.029); force (-1.038, -1.944, 1.569); work (0.084)
C3: at (0.974, 1.064, -1.089); moved by (0.015, -0.022, -0.008); force (-1.216, 3.174, -1.084); work (0.040)
C4: at (-0.363, 1.486, -0.621); moved by (-0.068, -0.002, -0.012); force (4.698, -6.040, 0.685); work (0.158)
C5: at (-0.970, 0.603, 0.204); moved by (0.054, -0.049, -0.018); force (-3.678, 1.008, 2.469); work (0.146)
C6: at (-0.445, -0.655, 0.684); moved by (0.087, -0.053, 0.082); force (-2.455, 1.825, -1.138); work (0.202)
B7: at (-1.396, -1.602, 1.540); moved by (-0.035, -0.062, 0.010); force (2.991, 3.434, -2.469); work (0.171)
O8: at (-2.521, -1.123, 1.931); moved by (0.054, -0.029, -0.041); force (-5.043, -0.271, 2.796); work (0.190)
O9: at (-0.835, -2.715, 1.803); moved by (-0.006, 0.042, -0.049); force (0.300, -5.994, 3.244); work (0.206)
C10: at (0.730, -1.022, 0.143); moved by (0.006, -0.030, 0.020); force (1.594, 2.637, -1.733); work (0.052)
C11: at (1.510, -0.118, -0.737); moved by (0.045, 0.046, -0.029); force (-1.669, -2.433, 1.822); work (0.120)
H12: at (2.916, 3.379, -3.276); moved by (-0.011, 0.067, 0.010); force (0.280, 0.299, -0.286); work (-0.007)
H13: at (-0.677, 2.376, -0.831); moved by (0.005, -0.078, 0.068); force (-2.045, 4.891, -1.309); work (0.240)
H14: at (-2.032, 1.001, 0.657); moved by (-0.039, 0.031, 0.074); force (2.620, -1.313, -1.104); work (0.112)
H15: at (-3.066, -1.737, 2.527); moved by (-0.012, -0.037, -0.010); force (1.189, 1.511, -1.450); work (0.028)
H16: at (-1.327, -3.270, 2.499); moved by (0.041, 0.033, 0.074); force (1.256, 1.077, -1.784); work (0.022)
H17: at (1.081, -1.945, 0.414); moved by (-0.040, 0.012, 0.008); force (1.300, -2.141, 0.356); work (0.037)
H18: at (2.444, -0.442, -1.117); moved by (0.011, 0.031, -0.043); force (0.723, -0.167, -0.223); work (-0.006)

Sum of the work: 1.782 eV. Energy above the relaxed shape: 1.779 eV